Enthalpies of isomers of C9H7N5OS, computed (gas phase, 298.15 K, from a machine-learned potential, ±1.1 kJ/mol)

{"isomer": "C#C[C@H]1c2ncnnc2[C@H](NC#N)O[C@@H]1S", "delta_h_relative_to_the_lowest_isomer_listed_kj_per_mol": 7.6}
{"isomer": "C#C[C@H]1c2ncnnc2[C@H](NC#N)O[C@H]1S", "delta_h_relative_to_the_lowest_isomer_listed_kj_per_mol": 0.0}
{"isomer": "C#C[C@H]1c2ncnnc2[C@@H](NC#N)O[C@H]1S", "delta_h_relative_to_the_lowest_isomer_listed_kj_per_mol": 7.2}
{"isomer": "C#C[C@H]1c2ncnnc2[C@@H](NC#N)O[C@@H]1S", "delta_h_relative_to_the_lowest_isomer_listed_kj_per_mol": 4.1}